# Isomers, calculated (gas phase, 298.15 K, from a machine-learned potential, ±0.2 kcal/mol)

## C9H14F3NO

isomer	ΔH relative to the lowest isomer listed (kcal/mol)
FC(F)(F)[C@]12CCCOC[C@H]1CCN2	0.0
FC(F)(F)[C@]12CCCOC[C@@H]1CCN2	3.7

## C13H13NO

isomer	ΔH relative to the lowest isomer listed (kcal/mol)
C(=N\CCc1ccccc1)/c1ccco1	0.0
C(=N/CCc1ccccc1)/c1ccco1	3.3

## C14H19F3N4O2S

isomer	ΔH relative to the lowest isomer listed (kcal/mol)
O=C(CCC[C@H]1CS[C@H]2CCNC[C@@H]12)c1nc(OC(F)(F)F)n[nH]1	0.0
O=C(CCC[C@H]1CS[C@H]2CCNC[C@H]12)c1nc(OC(F)(F)F)n[nH]1	0.7
O=C(CCC[C@H]1CS[C@@H]2CCNC[C@@H]12)c1nc(OC(F)(F)F)n[nH]1	1.5
O=C(CCC[C@H]1CS[C@@H]2CCNC[C@H]12)c1nc(OC(F)(F)F)n[nH]1	3.8